**Bond dissociation enthalpies, computed (gas phase, 298.15 K, some bonds left out, ±0.5 kcal/mol)**

CC(C)N1CCC(C2CC2)C1

bond	radicals formed	bond dissociation enthalpy (kcal/mol)
C-N	isopropyl radical (C[CH]C) + C1CC(C2CC2)C[N]1	77.0
C-C	methyl radical ([CH3]) + C[CH]N1CCC(C2CC2)C1	82.2
C-H	CC(C)N1[CH]C(C2CC2)CC1 + hydrogen atom ([H])	90.6
C-H	CC(C)N1[CH]CC(C2CC2)C1 + hydrogen atom ([H])	90.8
C-H	C[C](C)N1CCC(C2CC2)C1 + hydrogen atom ([H])	91.1
C-H	CC(C)N1CC[C](C2CC2)C1 + hydrogen atom ([H])	94.0
C-C	CC(C)N1C[CH]CC1 + [CH]1CC1	96.0
C-H	CC(C)N1C[CH]C(C2CC2)C1 + hydrogen atom ([H])	97.3
C-H	[CH2]C(C)N1CCC(C2CC2)C1 + hydrogen atom ([H])	101.7
C-H	CC(C)N1CCC([C]2CC2)C1 + hydrogen atom ([H])	106.2
C-H	CC(C)N1CCC(C2[CH]C2)C1 + hydrogen atom ([H])	108.6

CC(C)N1CCC(CN)C1

bond	radicals formed	bond dissociation enthalpy (kcal/mol)
C-N	isopropyl radical (C[CH]C) + NCC1CC[N]C1	77.3
C-C	CC(C)N1C[CH]CC1 + [CH2]N	79.8
C-C	methyl radical ([CH3]) + C[CH]N1CCC(CN)C1	82.2
C-N	[CH2]C1CCN(C(C)C)C1 + amino radical ([NH2])	85.9
C-H	CC(C)N1[CH]C(CN)CC1 + hydrogen atom ([H])	90.9
C-H	CC(C)N1[CH]CC(CN)C1 + hydrogen atom ([H])	91.0
C-H	C[C](C)N1CCC(CN)C1 + hydrogen atom ([H])	91.3
C-H	CC(C)N1CCC([CH]N)C1 + hydrogen atom ([H])	92.2
C-H	CC(C)N1CC[C](CN)C1 + hydrogen atom ([H])	96.2
C-H	CC(C)N1C[CH]C(CN)C1 + hydrogen atom ([H])	97.3
N-H	CC(C)N1CCC(C[NH])C1 + hydrogen atom ([H])	99.2
C-H	[CH2]C(C)N1CCC(CN)C1 + hydrogen atom ([H])	102.0

CC(C)N1CCC(Cc2ccccc2)C1

bond	radicals formed	bond dissociation enthalpy (kcal/mol)
C-C	CC(C)N1C[CH]CC1 + benzyl radical ([CH2]c1ccccc1)	75.7
C-N	isopropyl radical (C[CH]C) + c1ccc(CC2CC[N]C2)cc1	77.5
C-C	methyl radical ([CH3]) + C[CH]N1CCC(Cc2ccccc2)C1	82.3
C-H	CC(C)N1CCC([CH]c2ccccc2)C1 + hydrogen atom ([H])	88.6
C-H	CC(C)N1[CH]CC(Cc2ccccc2)C1 + hydrogen atom ([H])	90.7
C-H	C[C](C)N1CCC(Cc2ccccc2)C1 + hydrogen atom ([H])	91.5
C-H	CC(C)N1[CH]C(Cc2ccccc2)CC1 + hydrogen atom ([H])	91.6
C-H	CC(C)N1CC[C](Cc2ccccc2)C1 + hydrogen atom ([H])	96.3
C-H	CC(C)N1C[CH]C(Cc2ccccc2)C1 + hydrogen atom ([H])	97.7
C-H	[CH2]C(C)N1CCC(Cc2ccccc2)C1 + hydrogen atom ([H])	101.8
C-C	[CH2]C1CCN(C(C)C)C1 + phenyl radical ([c]1ccccc1)	103.7
C-H	CC(C)N1CCC(Cc2[c]cccc2)C1 + hydrogen atom ([H])	112.3
C-H	CC(C)N1CCC(Cc2c[c]ccc2)C1 + hydrogen atom ([H])	112.4
C-H	CC(C)N1CCC(Cc2cc[c]cc2)C1 + hydrogen atom ([H])	112.8

CC(C)N1CCC(Cl)C1

bond	radicals formed	bond dissociation enthalpy (kcal/mol)
C-N	isopropyl radical (C[CH]C) + ClC1CC[N]C1	76.6
C-C	methyl radical ([CH3]) + C[CH]N1CCC(Cl)C1	82.4
C-Cl	CC(C)N1C[CH]CC1 + chlorine atom ([Cl])	82.6
C-H	CC(C)N1[CH]C(Cl)CC1 + hydrogen atom ([H])	86.6
C-H	CC(C)N1[CH]CC(Cl)C1 + hydrogen atom ([H])	91.1
C-H	C[C](C)N1CCC(Cl)C1 + hydrogen atom ([H])	91.6
C-H	CC(C)N1CC[C](Cl)C1 + hydrogen atom ([H])	95.3
C-H	CC(C)N1C[CH]C(Cl)C1 + hydrogen atom ([H])	96.7
C-H	[CH2]C(C)N1CCC(Cl)C1 + hydrogen atom ([H])	101.9

CC(C)N1CCC(N)C1

bond	radicals formed	bond dissociation enthalpy (kcal/mol)
C-N	isopropyl radical (C[CH]C) + NC1CC[N]C1	77.3
C-C	methyl radical ([CH3]) + C[CH]N1CCC(N)C1	82.4
C-N	CC(C)N1C[CH]CC1 + amino radical ([NH2])	84.7
C-H	CC(C)N1[CH]C(N)CC1 + hydrogen atom ([H])	91.0
C-H	CC(C)N1[CH]CC(N)C1 + hydrogen atom ([H])	91.5
C-H	CC(C)N1CC[C](N)C1 + hydrogen atom ([H])	91.6
C-H	C[C](C)N1CCC(N)C1 + hydrogen atom ([H])	91.7
C-H	CC(C)N1C[CH]C(N)C1 + hydrogen atom ([H])	98.2
N-H	CC(C)N1CCC([NH])C1 + hydrogen atom ([H])	99.8
C-H	[CH2]C(C)N1CCC(N)C1 + hydrogen atom ([H])	102.1

CC(C)N1CCC(S)C1

bond	radicals formed	bond dissociation enthalpy (kcal/mol)
C-S	CC(C)N1C[CH]CC1 + sulfanyl radical ([SH])	72.5
C-N	isopropyl radical (C[CH]C) + SC1CC[N]C1	77.6
C-C	methyl radical ([CH3]) + C[CH]N1CCC(S)C1	82.4
S-H	CC(C)N1CCC([S])C1 + hydrogen atom ([H])	87.7
C-H	CC(C)N1[CH]C(S)CC1 + hydrogen atom ([H])	89.6
C-H	CC(C)N1[CH]CC(S)C1 + hydrogen atom ([H])	91.1
C-H	C[C](C)N1CCC(S)C1 + hydrogen atom ([H])	91.3
C-H	CC(C)N1CC[C](S)C1 + hydrogen atom ([H])	92.2
C-H	CC(C)N1C[CH]C(S)C1 + hydrogen atom ([H])	95.8
C-H	[CH2]C(C)N1CCC(S)C1 + hydrogen atom ([H])	101.9

CC(C)N1CCCC1

bond	radicals formed	bond dissociation enthalpy (kcal/mol)
C-N	isopropyl radical (C[CH]C) + C1CC[N]C1	76.9
C-C	methyl radical ([CH3]) + C[CH]N1CCCC1	82.2
C-H	CC(C)N1[CH]CCC1 + hydrogen atom ([H])	90.9
C-H	C[C](C)N1CCCC1 + hydrogen atom ([H])	91.9
C-H	CC(C)N1C[CH]CC1 + hydrogen atom ([H])	97.3
C-H	[CH2]C(C)N1CCCC1 + hydrogen atom ([H])	101.8

CC1CCN(Br)C1

bond	radicals formed	bond dissociation enthalpy (kcal/mol)
Br-N	CC1CC[N]C1 + bromine atom ([Br])	45.1
C-C	methyl radical ([CH3]) + BrN1C[CH]CC1	87.6
C-H	C[C]1CCN(Br)C1 + hydrogen atom ([H])	95.9
C-H	CC1[CH]CN(Br)C1 + hydrogen atom ([H])	98.0
C-H	[CH2]C1CCN(Br)C1 + hydrogen atom ([H])	101.6